# Computed bond lengths and angles (gas phase, atoms numbered as in the SMILES, hydrogens last)

## C#C[C@@H](CC)Oc1ncn[nH]1

| bond | length (Å) |
| --- | --- |
| C1#C2 | 1.204 |
| C2-C3 | 1.460 |
| C3-C4 | 1.522 |
| C4-C5 | 1.521 |
| C3-O6 | 1.448 |
| O6-C7 | 1.328 |
| C7:N8 | 1.313 |
| N8:C9 | 1.369 |
| C9:N10 | 1.314 |
| N10:N11 | 1.364 |
| N11:C7 | 1.341 |

| angle | value (degrees) |
| --- | --- |
| C1-C2-C3 | 177.7 |
| C2-C3-C4 | 112.5 |
| C2-C3-O6 | 106.5 |
| C4-C3-O6 | 110.3 |
| C3-C4-C5 | 111.7 |
| C3-O6-C7 | 114.4 |
| O6-C7-N8 | 128.8 |
| O6-C7-N11 | 120.1 |
| N8-C7-N11 | 111.1 |
| C7-N8-C9 | 101.8 |
| N8-C9-N10 | 115.7 |
| C9-N10-N11 | 101.8 |
| N10-N11-C7 | 109.6 |

## N#Cc1ccc([C@@H]2CC=CCC2)cc1

| bond | length (Å) |
| --- | --- |
| N1#C2 | 1.158 |
| C2-C3 | 1.434 |
| C3:C4 | 1.397 |
| C4:C5 | 1.385 |
| C5:C6 | 1.398 |
| C6-C7 | 1.505 |
| C7-C8 | 1.531 |
| C8-C9 | 1.501 |
| C9=C10 | 1.335 |
| C10-C11 | 1.501 |
| C11-C12 | 1.524 |
| C6:C13 | 1.394 |
| C13:C14 | 1.388 |
| C14:C3 | 1.394 |
| C12-C7 | 1.530 |

| angle | value (degrees) |
| --- | --- |
| N1-C2-C3 | 179.9 |
| C2-C3-C4 | 119.9 |
| C2-C3-C14 | 120.1 |
| C4-C3-C14 | 119.9 |
| C3-C4-C5 | 119.7 |
| C4-C5-C6 | 121.1 |
| C5-C6-C7 | 120.9 |
| C5-C6-C13 | 118.4 |
| C7-C6-C13 | 120.7 |
| C6-C7-C8 | 111.5 |
| C6-C7-C12 | 112.6 |
| C8-C7-C12 | 109.5 |
| C7-C8-C9 | 111.9 |
| C8-C9-C10 | 123.4 |

## CC(C)[C@@H](C)CCCN

| bond | length (Å) |
| --- | --- |
| C1-C2 | 1.525 |
| C2-C3 | 1.526 |
| C2-C4 | 1.539 |
| C4-C5 | 1.527 |
| C4-C6 | 1.530 |
| C6-C7 | 1.523 |
| C7-C8 | 1.518 |
| C8-N9 | 1.462 |

| angle | value (degrees) |
| --- | --- |
| C1-C2-C3 | 110.1 |
| C1-C2-C4 | 112.0 |
| C3-C2-C4 | 113.5 |
| C2-C4-C5 | 113.1 |
| C2-C4-C6 | 111.3 |
| C5-C4-C6 | 111.1 |
| C4-C6-C7 | 114.0 |
| C6-C7-C8 | 112.4 |
| C7-C8-N9 | 110.3 |

## CC1(C)C[C@@H]2C[C@H]([C@@H](N)C=O)[C@@]21C(=O)Nc1nncnc1[N+](=O)[O-]

| bond | length (Å) |
| --- | --- |
| C1-C2 | 1.520 |
| C2-C3 | 1.518 |
| C2-C4 | 1.556 |
| C4-C5 | 1.531 |
| C5-C6 | 1.550 |
| C6-C7 | 1.547 |
| C7-C8 | 1.543 |
| C8-N9 | 1.465 |
| C8-C10 | 1.520 |
| C10=O11 | 1.204 |
| C7-C12 | 1.554 |
| C12-C13 | 1.500 |
| C13=O14 | 1.217 |
| C13-N15 | 1.377 |
| N15-C16 | 1.376 |
| C16:N17 | 1.331 |
| N17:N18 | 1.328 |
| N18:C19 | 1.325 |
| C19:N20 | 1.339 |
| N20:C21 | 1.302 |
| C21-N22 | 1.478 |
| N22=O23 | 1.224 |
| N22-O24 | 1.209 |
| C12-C2 | 1.593 |
| C21:C16 | 1.408 |
| C12-C5 | 1.562 |

| angle | value (degrees) |
| --- | --- |
| C1-C2-C3 | 109.1 |
| C1-C2-C4 | 113.7 |
| C1-C2-C12 | 114.0 |
| C3-C2-C4 | 113.0 |
| C3-C2-C12 | 116.7 |
| C4-C2-C12 | 89.3 |
| C2-C4-C5 | 90.4 |
| C4-C5-C6 | 115.5 |
| C4-C5-C12 | 91.4 |
| C6-C5-C12 | 89.0 |
| C5-C6-C7 | 89.3 |
| C6-C7-C8 | 124.0 |
| C6-C7-C12 | 89.4 |
| C8-C7-C12 | 125.1 |

## Nc1ccc(CNC(=O)CC2CCC2)cc1

| bond | length (Å) |
| --- | --- |
| N1-C2 | 1.398 |
| C2:C3 | 1.394 |
| C3:C4 | 1.391 |
| C4:C5 | 1.391 |
| C5-C6 | 1.505 |
| C6-N7 | 1.455 |
| N7-C8 | 1.360 |
| C8=O9 | 1.221 |
| C8-C10 | 1.513 |
| C10-C11 | 1.516 |
| C11-C12 | 1.546 |
| C12-C13 | 1.545 |
| C13-C14 | 1.545 |
| C5:C15 | 1.397 |
| C15:C16 | 1.386 |
| C16:C2 | 1.398 |
| C14-C11 | 1.543 |

| angle | value (degrees) |
| --- | --- |
| N1-C2-C3 | 120.8 |
| N1-C2-C16 | 120.5 |
| C3-C2-C16 | 118.7 |
| C2-C3-C4 | 120.3 |
| C3-C4-C5 | 121.3 |
| C4-C5-C6 | 121.3 |
| C4-C5-C15 | 118.3 |
| C6-C5-C15 | 120.4 |
| C5-C6-N7 | 112.5 |
| C6-N7-C8 | 121.6 |
| N7-C8-O9 | 122.8 |
| N7-C8-C10 | 115.5 |
| O9-C8-C10 | 121.7 |
| C8-C10-C11 | 109.8 |

## CC(=O)Oc1cccc(C[C@@H]2CO2)c1

| bond | length (Å) |
| --- | --- |
| C1-C2 | 1.498 |
| C2=O3 | 1.198 |
| C2-O4 | 1.362 |
| O4-C5 | 1.394 |
| C5:C6 | 1.387 |
| C6:C7 | 1.387 |
| C7:C8 | 1.393 |
| C8:C9 | 1.392 |
| C9-C10 | 1.506 |
| C10-C11 | 1.504 |
| C11-C12 | 1.460 |
| C12-O13 | 1.432 |
| C9:C14 | 1.397 |
| C14:C5 | 1.382 |
| O13-C11 | 1.430 |

| angle | value (degrees) |
| --- | --- |
| C1-C2-O3 | 126.2 |
| C1-C2-O4 | 110.0 |
| O3-C2-O4 | 123.8 |
| C2-O4-C5 | 117.1 |
| O4-C5-C6 | 120.5 |
| O4-C5-C14 | 117.6 |
| C6-C5-C14 | 121.9 |
| C5-C6-C7 | 118.5 |
| C6-C7-C8 | 120.4 |
| C7-C8-C9 | 120.7 |
| C8-C9-C10 | 121.2 |
| C8-C9-C14 | 119.0 |
| C10-C9-C14 | 119.8 |
| C9-C10-C11 | 112.0 |